Electron affinities of radicals (computed, gas phase, 298.15 K, ±2 kJ/mol):

radical: anion, electron affinity (kJ/mol)
- NC(=O)[C]1CC(=O)N(C(F)(F)F)C1: NC(=O)[C-]1CC(=O)N(C(F)(F)F)C1, 206
- NC(=O)C1[CH]C(=O)N(C(F)(F)F)C1: NC(=O)C1[CH-]C(=O)N(C(F)(F)F)C1, 253
- [NH]C(=O)C1CC(=O)N(C(F)(F)F)C1: [NH-]C(=O)C1CC(=O)N(C(F)(F)F)C1, 348